House of single atoms of Mg, Mg16, computed

Start (Å):
Mg -3.91 0.10 -0.03
Mg -2.11 0.02 0.07
Mg -0.29 0.01 -0.02
Mg 1.53 0.04 0.08
Mg 3.47 0.01 0.00
Mg 3.87 1.33 0.13
Mg 3.94 3.19 0.11
Mg 3.99 5.11 -0.21
Mg 2.83 6.47 0.06
Mg 1.41 7.79 0.05
Mg 0.12 9.05 -0.06
Mg -1.19 8.04 -0.02
Mg -2.53 6.81 -0.01
Mg -3.70 5.40 0.04
Mg -3.93 3.65 0.07
Mg -3.86 1.83 0.00

Relaxed: Mg16
Energy released: 76.7 eV, ±2%

Heated to 2200 K, 1.5 ps at each temperature: Mg9 and 7 Mg


Spider of single atoms of C and O, C19O20

Start (Å):
C (1.64, -0.03, -0.02); O (0.90, 1.18, -0.06); C (-0.35, 1.36, 0.04); C (-1.29, 0.60, 0.04); O (-1.23, -0.67, -0.02); C (-0.42, -1.44, -0.12); O (0.89, -1.21, 0.06); C (2.69, 1.10, 0.56); O (3.68, 1.55, 1.10); O (4.52, 1.84, 0.16); C (5.44, 2.25, -1.11); O (1.16, 2.45, 0.64); C (1.33, 3.74, 1.12); O (1.91, 4.55, 0.16); O (2.23, 5.40, -0.94); O (-1.09, 2.67, 0.71); C (-1.57, 3.72, 1.05); O (-1.91, 4.66, 0.12); C (-2.29, 5.47, -0.95); C (-2.67, 1.17, 0.61); O (-3.66, 1.50, 1.13); O (-4.59, 1.91, 0.13); O (-5.43, 2.21, -1.02); C (-2.61, -1.11, 0.68); C (-3.78, -1.43, 1.19); O (-4.67, -2.06, 0.03); C (-5.50, -2.17, -0.92); O (-1.18, -2.66, 0.70); O (-1.61, -3.70, 1.10); C (-1.95, -4.61, 0.06); O (-2.14, -5.58, -0.88); C (1.15, -2.58, 0.52); O (1.55, -3.84, 1.19); C (1.93, -4.56, -0.04); O (2.39, -5.34, -0.87); C (2.55, -1.00, 0.73); O (3.77, -1.63, 1.19); C (4.68, -1.95, 0.11); C (5.53, -2.30, -0.91)

Relaxed: C5O3, C3, 4 CO2, C2O, 5 CO (carbon monoxide) and 2 other small pieces
Energy released: 8093 kJ/mol, ±2%

Heated to 2200 K, 1.5 ps at each temperature: C6O4, C3, 4 CO2, C2O, 4 CO and 2 other small pieces